Calculated vibrations of CSN1C[C@H](C(C)C)CC1=O, C8H15NOS (gas phase, harmonic):

Vibrational wavenumbers, cm⁻¹: 53, 62, 88, 116, 140, 177, 186, 228, 245, 251, 287, 331, 344, 360, 440, 488, 554, 596, 638, 717, 745, 851, 903, 919, 932, 972, 974, 980, 991, 992, 1060, 1098, 1146, 1173, 1193, 1201, 1208, 1241, 1260, 1278, 1325, 1342, 1346, 1362, 1386, 1408, 1411, 1424, 1465, 1471, 1492, 1494, 1501, 1513, 1518, 1530, 1783, 2996, 3002, 3026, 3029, 3032, 3041, 3044, 3101, 3106, 3111, 3115, 3118, 3134, 3139, 3150
Zero-point energy: 140.6 kcal/mol
Entropy at 298.15 K (vibrations below 60 cm^-1 counted as 60): 465.0 J/(mol K)
Rotational constants (GHz): 1.896, 0.529, 0.450